**Computed proton affinities of CC(C)(C)CNC(=O)CP(=O)(O)O (gas phase, 298.15 K, ±0.6 kcal/mol)**

ion formed	atom	proton affinity (kcal/mol)
CC(C)(C)CNC(=[OH+])CP(=O)(O)O	O	218.9
CC(C)(C)CNC(=O)CP(O)(O)=[OH+]	O	213.5